Conformers (computed, gas phase, atoms numbered as in the SMILES, hydrogens last, from a machine-learned potential, ±0.4 kJ/mol):

**CP(C)[C@H](Br)CO**

conformer: shape | energy above the lowest (kJ/mol)
1: C1-P2-C4-Br5 50°; P2-C4-C6-O7 -170°; C4-C6-O7-H17 -59° | 0.0
2: C1-P2-C4-Br5 47°; P2-C4-C6-O7 65°; C4-C6-O7-H17 63° | 0.5
3: C1-P2-C4-Br5 -69°; P2-C4-C6-O7 -178°; C4-C6-O7-H17 -60° | 4.7
4: C1-P2-C4-Br5 -77°; P2-C4-C6-O7 50°; C4-C6-O7-H17 56° | 7.6
5: C1-P2-C4-Br5 44°; P2-C4-C6-O7 59°; C4-C6-O7-H17 172° | 10.0

**CP(C)[C@H](Br)CS**

1: C1-P2-C4-Br5 49°; P2-C4-C6-S7 -70°; C4-C6-S7-H17 60° | 0.0
2: C1-P2-C4-Br5 52°; P2-C4-C6-S7 -163°; C4-C6-S7-H17 -64° | 0.3
3: C1-P2-C4-Br5 40°; P2-C4-C6-S7 62°; C4-C6-S7-H17 63° | 2.7
4: C1-P2-C4-Br5 -68°; P2-C4-C6-S7 -172°; C4-C6-S7-H17 -63° | 4.2
5: C1-P2-C4-Br5 52°; P2-C4-C6-S7 -65°; C4-C6-S7-H17 -74° | 7.0

**CP(C)[C@H](Br)C[S@](C)=O**

1: C1-P2-C4-Br5 53°; P2-C4-C6-S7 -165°; C4-C6-S7-C8 166° | 0.0
2: C1-P2-C4-Br5 -67°; P2-C4-C6-S7 -170°; C4-C6-S7-C8 170° | 3.8
3: C1-P2-C4-Br5 -46°; P2-C4-C6-S7 -46°; C4-C6-S7-C8 -59° | 6.9
4: C1-P2-C4-Br5 52°; P2-C4-C6-S7 -165°; C4-C6-S7-C8 -109° | 9.2